# Deprotonation enthalpies of C=CC(C)CC(=O)OC (calculated, gas phase, 298.15 K, ±2 kJ/mol)

ion formed	atom	deprotonation enthalpy (kJ/mol)
C=CC(C)[CH-]C(=O)OC	C	1543